Effects of one substituent (computed, isolated molecules, 298.15 K, from a machine-learned potential, ±0.5 kcal/mol)

**Bond dissociation enthalpy**

substituent: molecule | product | bond dissociation enthalpy (kcal/mol)
vinyl: C=Cc1cccnc1N(C)C | C=Cc1[c]ccnc1N(C)C + [H] | 111.8
chloro: CN(C)c1ncccc1Cl | CN(C)c1ncc[c]c1Cl + [H] | 113.5
carboxy: CN(C)c1ncccc1C(=O)O | CN(C)c1ncc[c]c1C(=O)O + [H] | 114.4
nitro: CN(C)c1ncccc1[N+](=O)[O-] | CN(C)c1ncc[c]c1[N+](=O)[O-] + [H] | 114.3
ethyl: CCc1cccnc1N(C)C | CCc1[c]ccnc1N(C)C + [H] | 110.8

substituent: molecule | product | bond dissociation enthalpy (kcal/mol)
nitro: NC(=O)CCc1cccc([N+](=O)[O-])c1 | [CH2]CC(N)=O + O=[N+]([O-])c1c[c]ccc1 | 105.3
hydroxy: NC(=O)CCc1cccc(O)c1 | [CH2]CC(N)=O + Oc1c[c]ccc1 | 104.3
methylthio: CSc1cccc(CCC(N)=O)c1 | CSc1c[c]ccc1 + [CH2]CC(N)=O | 104.4
carboxy: NC(=O)CCc1cccc(C(=O)O)c1 | [CH2]CC(N)=O + O=C(O)c1c[c]ccc1 | 104.5
methylsulfonyl: CS(=O)(=O)c1cccc(CCC(N)=O)c1 | CS(=O)(=O)c1c[c]ccc1 + [CH2]CC(N)=O | 105.3

**Deprotonation enthalpy**

substituent: molecule | product | deprotonation enthalpy (kcal/mol)
dimethylamino: CC(=O)C(O)C(=O)OCN(C)C | CC(=O)[C-](O)C(=O)OCN(C)C | 339.5
bromo: CC(=O)C(O)C(=O)OCBr | CC(=O)[C-](O)C(=O)OCBr | 332.0
vinyl: C=CCOC(=O)C(O)C(C)=O | C=CCOC(=O)[C-](O)C(C)=O | 339.0
carbamoyl: CC(=O)C(O)C(=O)OCC(N)=O | CC(=O)[C-](O)C(=O)OCC(N)=O | 332.0
tert-butyl: CC(=O)C(O)C(=O)OCC(C)(C)C | CC(=O)[C-](O)C(=O)OCC(C)(C)C | 340.0